Electron affinities of radicals (calculated, isolated molecules, 298.15 K, from a machine-learned potential, ±0.03 eV)

| radical | anion | electron affinity (eV) |
| --- | --- | --- |
| [CH2]C(=O)C(=NC1CCCCC1C(=C)OC)c1nnsn1 | C=C(OC)C1CCCCC1N=C(C([CH2-])=O)c1nnsn1 | 2.663 |